Distorted molecules, calculated positions (Å) and forces (eV/Å, ±0.009). Atoms in the order of the SMILES, hydrogens last

COC(CCC#N)(OC)B(O)O

Energy above the relaxed shape: 1.512 eV

atom  x (Å)   y (Å)   z (Å)   Fx (eV/Å)  Fy (eV/Å)  Fz (eV/Å)
C1    0.841   0.249   2.254   3.011      2.737      -1.710
O2    0.065   0.604   1.096   -0.456     0.885      1.317
C3    0.301   -0.077  -0.107  -1.135     -3.564     2.914
C4    -0.830  0.291   -1.015  2.023      1.757      -0.405
C5    -2.201  0.071   -0.552  -1.138     -1.780     3.528
C6    -3.196  0.460   -1.483  4.835      -2.376     4.647
N7    -3.882  0.934   -2.193  -5.677     3.404      -5.754
O8    1.593   0.096   -0.541  0.663      2.837      -1.485
C9    1.874   1.522   -0.876  0.412      -1.234     -0.591
B10   0.279   -1.691  0.241   -0.845     0.273      0.250
O11   1.342   -2.421  -0.086  3.461      1.196      -2.057
O12   -0.761  -2.350  0.889   0.452      1.301      -0.628
H13   0.633   1.003   3.055   -0.089     -0.863     -0.794
H14   2.000   0.428   1.930   -2.483     -0.668     1.044
H15   0.711   -0.750  2.575   -0.331     -1.036     0.313
H16   -0.649  1.358   -1.185  -0.485     0.009      -0.477
H17   -0.629  -0.252  -1.891  0.072      -0.460     -1.610
H18   -2.361  0.627   0.424   0.060      -0.533     -1.142
H19   -2.425  -1.008  -0.281  0.597      1.075      -0.253
H20   2.946   1.593   -0.985  0.247      -0.050     0.398
H21   1.488   1.826   -1.846  -0.402     -0.401     -0.072
H22   1.491   2.200   -0.137  -0.076     0.005      0.561
H23   2.080   -1.820  -0.579  -2.763     -1.944     1.842
H24   -0.553  -3.277  0.889   0.050      -0.569     0.165

CP(C)C[C@@H](CO)CC(=O)O

Energy above the relaxed shape: 1.657 eV

atom  x (Å)   y (Å)   z (Å)   Fx (eV/Å)  Fy (eV/Å)  Fz (eV/Å)
C1    0.856   1.138   2.874   0.296      4.077      1.249
P2    -0.505  0.541   1.913   -0.724     -0.509     -0.029
C3    -0.266  -1.210  2.357   -0.618     -2.358     -1.422
C4    0.276   0.516   0.250   1.011      -1.188     0.587
C5    -0.678  0.004   -0.815  0.917      0.816      -1.288
C6    -1.711  1.021   -1.090  -2.058     0.931      -4.324
O7    -1.064  2.174   -1.751  -0.062     -0.897     0.712
C8    0.039   -0.385  -2.133  3.542      3.068      3.246
C9    0.858   -1.583  -1.892  2.306      3.678      -6.373
O10   0.916   -2.321  -1.039  -0.480     -4.416     5.571
O11   1.784   -1.689  -2.965  -0.120     -1.541     0.785
H12   1.786   0.701   2.659   1.280      -0.802     -0.340
H13   0.708   1.154   3.956   -0.324     -0.746     -0.059
H14   1.001   2.287   2.764   -0.222     -1.692     -0.436
H15   0.793   -1.603  2.168   -1.385     0.632      0.180
H16   -1.006  -1.849  1.683   1.562      1.101      1.406
H17   -0.535  -1.415  3.404   0.041      0.185      -0.360
H18   1.219   -0.087  0.329   -0.805     0.270      -0.171
H19   0.594   1.511   0.031   0.063      0.817      -0.358
H20   -1.197  -0.857  -0.515  -0.614     -1.325     0.809
H21   -2.282  1.361   -0.252  -0.188     0.013      0.647
H22   -2.488  0.575   -1.937  1.636      0.882      2.221
H23   -1.698  2.873   -1.917  -0.186     -0.222     0.165
H24   -0.522  -0.568  -2.941  -2.578     -0.460     -2.821
H25   0.800   0.474   -2.462  -1.675     -1.810     0.729
H26   2.235   -2.567  -2.796  -0.616     1.496      -0.329